# Computed conformers (gas phase, atoms numbered as in the SMILES, hydrogens last, from a machine-learned potential, ±0.4 kJ/mol)

## COC(=O)[C@@H]1CCC(=O)[C@H](CO)C1

conformer: shape, energy above the lowest (kJ/mol)
1: C1-O2-C3-O4 -1°; O2-C3-C5-C6 -73°; C8-C10-C11-O12 62°; C10-C11-O12-H25 -66°; hydrogen bond O12-H···O9 2.14 Å, 0.0
2: C1-O2-C3-O4 1°; O2-C3-C5-C6 -162°; C8-C10-C11-O12 62°; C10-C11-O12-H25 -66°; hydrogen bond O12-H···O9 2.13 Å, 0.0
3: C1-O2-C3-O4 0°; O2-C3-C5-C6 65°; C8-C10-C11-O12 62°; C10-C11-O12-H25 -66°; hydrogen bond O12-H···O9 2.13 Å, 2.9
4: C1-O2-C3-O4 -1°; O2-C3-C5-C6 57°; C8-C10-C11-O12 -62°; C10-C11-O12-H25 69°; hydrogen bond O12-H···O9 2.16 Å, 3.3
5: C1-O2-C3-O4 1°; O2-C3-C5-C6 -159°; C8-C10-C11-O12 176°; C10-C11-O12-H25 -179°, 9.7

## COC(=O)[C@@H]1CCC(=O)[C@H](Cc2ccccc2)C1

1: C1-O2-C3-O4 1°; O2-C3-C5-C6 -154°; C8-C10-C11-C12 174°; C10-C11-C12-C13 103°, 0.0
2: C1-O2-C3-O4 1°; O2-C3-C5-C6 -153°; C8-C10-C11-C12 80°; C10-C11-C12-C13 88°, 2.7
3: C1-O2-C3-O4 0°; O2-C3-C5-C6 72°; C8-C10-C11-C12 174°; C10-C11-C12-C13 -75°, 2.8
4: C1-O2-C3-O4 1°; O2-C3-C5-C6 -159°; C8-C10-C11-C12 -80°; C10-C11-C12-C13 -98°, 3.1
5: C1-O2-C3-O4 0°; O2-C3-C5-C6 8°; C8-C10-C11-C12 172°; C10-C11-C12-C13 103°, 4.9